Vibrations, calculated (gas phase, harmonic):

**O=Cc1nc(C(=O)O)cs1, C5H3NO3S**

Vibrational wavenumbers, cm⁻¹: 78, 100, 129, 187, 213, 269, 359, 423, 508, 562, 627, 652, 666, 687, 761, 775, 839, 880, 956, 999, 1110, 1221, 1263, 1341, 1373, 1381, 1498, 1548, 1752, 1840, 3001, 3264, 3712
Zero-point energy: 209 kJ/mol
Entropy at 298.15 K (vibrations below 60 cm^-1 counted as 60): 389.8 J/(mol K)
Rotational constants (GHz): 2.840, 0.713, 0.570

**CCOc1cccc(S[C@H](C)c2nnno2)c1, C11H13N3O2S**

Vibrational wavenumbers, cm⁻¹: 13, 45, 53, 74, 81, 98, 115, 154, 205, 232, 240, 247, 261, 268, 302, 356, 382, 408, 454, 459, 484, 592, 600, 620, 688, 696, 705, 712, 743, 780, 803, 839, 876, 888, 913, 962, 975, 993, 998, 1010, 1040, 1067, 1086, 1091, 1109, 1118, 1132, 1150, 1177, 1188, 1237, 1281, 1285, 1300, 1316, 1352, 1394, 1405, 1421, 1426, 1435, 1450, 1493, 1494, 1501, 1510, 1516, 1532, 1574, 1621, 1638, 3020, 3053, 3053, 3069, 3072, 3134, 3135, 3140, 3149, 3189, 3206, 3212, 3215
Zero-point energy: 612 kJ/mol
Entropy at 298.15 K (vibrations below 60 cm^-1 counted as 60): 539.3 J/(mol K)
Rotational constants (GHz): 0.530, 0.398, 0.267

**O=C(O)C(=O)/C=C/[C@H](O)CCO, C7H10O5**

Vibrational wavenumbers, cm⁻¹: 27, 42, 69, 94, 121, 153, 195, 226, 245, 269, 290, 360, 388, 432, 471, 518, 550, 571, 653, 712, 723, 789, 832, 878, 899, 923, 934, 1011, 1023, 1061, 1105, 1114, 1154, 1206, 1213, 1241, 1258, 1307, 1326, 1348, 1385, 1405, 1420, 1435, 1457, 1476, 1518, 1684, 1734, 1842, 2993, 3011, 3035, 3084, 3104, 3162, 3236, 3657, 3807, 3839
Zero-point energy: 455 kJ/mol
Entropy at 298.15 K (vibrations below 60 cm^-1 counted as 60): 469.3 J/(mol K)
Rotational constants (GHz): 1.763, 0.406, 0.390